**Geometry and vibrations (calculated, gas phase, Å, at the energy minimum)**

**O=C(NC#CN[C@H]1C[C@H]2NCOC[C@H]2CN1)n1cncc1Br, C13H17BrN6O2**

Harmonic vibrations (cm^-1): 14, 23, 32, 50, 59, 80, 106, 124, 134, 149, 205, 218, 228, 262, 275, 312, 333, 337, 356, 367, 385, 398, 412, 435, 455, 487, 512, 547, 585, 602, 610, 630, 657, 679, 695, 703, 724, 755, 760, 834, 836, 844, 872, 891, 907, 916, 929, 954, 976, 986, 1019, 1049, 1056, 1070, 1080, 1109, 1119, 1133, 1146, 1167, 1183, 1200, 1220, 1240, 1246, 1253, 1293, 1296, 1308, 1317, 1330, 1335, 1344, 1362, 1372, 1381, 1393, 1394, 1399, 1411, 1416, 1437, 1472, 1473, 1490, 1500, 1501, 1502, 1504, 1524, 1534, 1555, 1808, 2326, 2909, 2936, 2983, 3018, 3033, 3057, 3079, 3087, 3097, 3103, 3119, 3271, 3274, 3473, 3494, 3524, 3591
Zero-point energy: 197.2 kcal/mol
Entropy at 298.15 K (vibrations below 60 cm^-1 counted as 60): 608.1 J/(mol K)
Rotational constants (GHz): 0.427, 0.127, 0.108

39
O=C(NC#CN[C@H]1C[C@H]2NCOC[C@H]2CN1)n1cncc1Br C13H17BrN6O2
O 0.81 2.40 -5.17
C 0.47 2.05 -4.07
N -0.07 2.90 -3.14
C -0.15 2.67 -1.80
C -0.20 2.27 -0.66
N -0.20 1.91 0.63
C -1.43 1.32 1.16
C -1.68 -0.10 0.63
C -0.72 -1.13 1.20
N 0.63 -0.91 0.67
C 1.55 -1.89 1.22
O 1.68 -1.72 2.60
C 0.44 -1.97 3.24
C -0.65 -1.04 2.73
C -0.42 0.40 3.18
N -1.36 1.37 2.62
N 0.59 0.70 -3.63
C -0.34 -0.02 -2.92
N 0.06 -1.23 -2.67
C 1.32 -1.32 -3.22
C 1.66 -0.15 -3.83
Br 3.22 0.34 -4.69
H -0.14 3.85 -3.48
H 0.61 1.34 0.85
H -2.24 1.97 0.85
H -1.64 -0.11 -0.46
H -2.70 -0.39 0.92
H -1.07 -2.14 0.93
H 0.61 -1.01 -0.34
H 2.54 -1.75 0.78
H 1.21 -2.92 1.02
H 0.61 -1.84 4.31
H 0.15 -3.02 3.07
H -1.61 -1.39 3.13
H 0.59 0.70 2.92
H -0.49 0.46 4.27
H -2.28 1.20 2.99
H -1.29 0.41 -2.66
H 1.92 -2.22 -3.16

**O=C(NC#CN[C@H]1C[C@H]2NCOC[C@@H]2CN1)n1cncc1Br, C13H17BrN6O2**

Harmonic vibrations (cm^-1): 15, 25, 31, 35, 66, 86, 99, 125, 130, 156, 213, 223, 228, 259, 279, 303, 340, 349, 355, 363, 382, 389, 410, 434, 455, 470, 491, 537, 568, 581, 597, 624, 625, 659, 663, 696, 730, 760, 785, 829, 838, 852, 862, 894, 914, 921, 933, 951, 990, 1019, 1044, 1070, 1089, 1092, 1106, 1119, 1130, 1139, 1143, 1184, 1194, 1202, 1218, 1227, 1243, 1250, 1283, 1293, 1313, 1314, 1331, 1338, 1342, 1364, 1371, 1379, 1389, 1397, 1405, 1409, 1412, 1419, 1466, 1484, 1491, 1495, 1500, 1502, 1506, 1511, 1514, 1553, 1808, 2290, 2965, 2980, 3005, 3015, 3020, 3027, 3034, 3087, 3096, 3096, 3137, 3268, 3271, 3453, 3487, 3565, 3596
Zero-point energy: 197.2 kcal/mol
Entropy at 298.15 K (vibrations below 60 cm^-1 counted as 60): 605.6 J/(mol K)
Rotational constants (GHz): 0.306, 0.210, 0.154

39
O=C(NC#CN[C@H]1C[C@H]2NCOC[C@@H]2CN1)n1cncc1Br C13H17BrN6O2
O -4.99 -0.44 0.11
C -4.05 0.26 -0.16
N -3.92 1.55 0.29
C -2.74 2.24 0.35
C -1.61 2.59 0.09
N -0.33 2.95 -0.02
C 0.73 1.97 0.18
C 0.28 0.82 1.07
C 1.42 -0.18 1.20
N 1.04 -1.31 2.04
C 2.10 -2.28 2.08
O 2.53 -2.74 0.81
C 3.00 -1.67 0.01
C 1.90 -0.63 -0.18
C 2.30 0.57 -1.01
N 1.21 1.55 -1.13
N -2.97 -0.19 -0.97
C -2.38 0.47 -2.02
N -1.45 -0.24 -2.59
C -1.41 -1.43 -1.90
C -2.34 -1.42 -0.91
Br -2.67 -2.68 0.42
H -4.68 1.83 0.89
H -0.12 3.58 -0.79
H 1.57 2.48 0.66
H -0.58 0.32 0.61
H -0.02 1.18 2.05
H 2.26 0.31 1.71
H 0.20 -1.75 1.66
H 1.77 -3.16 2.62
H 2.95 -1.82 2.60
H 3.31 -2.09 -0.94
H 3.87 -1.20 0.49
H 1.06 -1.13 -0.67
H 2.61 0.27 -2.02
H 3.16 1.08 -0.55
H 0.45 1.11 -1.64
H -2.70 1.46 -2.30
H -0.72 -2.22 -2.14

**O=C(NC#CN[C@H]1C[C@@H]2NCOC[C@H]2CN1)n1cncc1Br, C13H17BrN6O2**

Harmonic vibrations (cm^-1): 6, 7, 26, 38, 43, 71, 103, 118, 141, 150, 197, 216, 238, 250, 285, 302, 318, 334, 361, 376, 380, 399, 416, 430, 439, 458, 475, 521, 527, 530, 548, 595, 612, 654, 656, 726, 757, 784, 808, 849, 853, 858, 871, 873, 903, 917, 935, 947, 960, 999, 1011, 1052, 1070, 1083, 1095, 1127, 1131, 1135, 1152, 1170, 1178, 1195, 1214, 1239, 1253, 1254, 1266, 1272, 1284, 1320, 1321, 1342, 1348, 1351, 1363, 1378, 1386, 1390, 1412, 1415, 1418, 1428, 1476, 1494, 1494, 1497, 1502, 1511, 1513, 1520, 1551, 1567, 1798, 2264, 2974, 2991, 3005, 3010, 3030, 3034, 3046, 3080, 3091, 3100, 3135, 3270, 3287, 3495, 3539, 3596, 3599
Zero-point energy: 197.0 kcal/mol
Entropy at 298.15 K (vibrations below 60 cm^-1 counted as 60): 615.2 J/(mol K)
Rotational constants (GHz): 0.540, 0.082, 0.074

39
O=C(NC#CN[C@H]1C[C@@H]2NCOC[C@H]2CN1)n1cncc1Br C13H17BrN6O2
O 0.32 -1.39 2.28
C -0.43 -2.32 2.41
N -1.62 -2.47 1.76
C -2.04 -1.54 0.87
C -2.02 -0.48 0.27
N -1.99 0.59 -0.52
C -1.53 0.46 -1.92
C -1.26 1.86 -2.45
C -0.04 2.47 -1.78
N 0.24 3.81 -2.27
C 1.44 4.31 -1.66
O 2.58 3.48 -1.83
C 2.36 2.20 -1.27
C 1.16 1.53 -1.92
C 0.82 0.17 -1.34
N -0.35 -0.36 -2.04
N -0.10 -3.37 3.33
C 0.96 -3.21 4.20
N 1.12 -4.23 4.99
C 0.13 -5.13 4.65
C -0.63 -4.63 3.64
Br -2.04 -5.49 2.78
H -2.17 -3.29 1.92
H -2.64 1.33 -0.32
H -2.31 -0.03 -2.51
H -2.13 2.50 -2.29
H -1.09 1.79 -3.53
H -0.25 2.57 -0.71
H 0.38 3.77 -3.28
H 1.25 4.43 -0.59
H 1.70 5.27 -2.10
H 2.20 2.29 -0.19
H 3.27 1.63 -1.44
H 1.37 1.41 -2.99
H 1.65 -0.52 -1.49
H 0.67 0.26 -0.25
H -0.55 -1.30 -1.72
H 1.54 -2.30 4.18
H 0.03 -6.08 5.13